**Enthalpies of homolysis, calculated (isolated molecules, 298.15 K, from a machine-learned potential, ±0.5 kcal/mol)**

O=C(O)c1c[nH]c2cc(C(F)(F)F)ccc12:

| bond | radicals formed | enthalpy of homolysis (kcal/mol) |
| --- | --- | --- |
| C-O | O=[C]c1c[nH]c2cc(C(F)(F)F)ccc12 + hydroxyl radical, [OH] | 109.3 |
| C-C | O=[C]O + FC(F)(F)c1ccc2[c]c[nH]c2c1 | 116.5 |
| C-C | O=C(O)c1c[nH]c2c[c]ccc12 + F[C](F)F | 111.4 |
| C-F | O=C(O)c1c[nH]c2cc([C](F)F)ccc12 + fluorine atom, [F] | 119.6 |
| O-H | [O]C(=O)c1c[nH]c2cc(C(F)(F)F)ccc12 + hydrogen atom, [H] | 110.4 |
| C-H | O=C(O)c1[c][nH]c2cc(C(F)(F)F)ccc12 + hydrogen atom, [H] | 120.6 |
| N-H | O=C(O)C1=C[N]c2cc(C(F)(F)F)ccc21 + hydrogen atom, [H] | 96.9 |
| C-H | O=C(O)c1c[nH]c2[c]c(C(F)(F)F)ccc12 + hydrogen atom, [H] | 115.3 |
| C-H | O=C(O)c1c[nH]c2cc(C(F)(F)F)[c]cc12 + hydrogen atom, [H] | 114.4 |
| C-H | O=C(O)c1c[nH]c2cc(C(F)(F)F)c[c]c12 + hydrogen atom, [H] | 115.3 |

O=C(CBr)CC(F)(F)F:

| bond | radicals formed | enthalpy of homolysis (kcal/mol) |
| --- | --- | --- |
| C-C | O=[C]CC(F)(F)F + [CH2]Br | 81.4 |
| C-Br | [CH2]C(=O)CC(F)(F)F + bromine atom, [Br] | 61.6 |
| C-C | O=[C]CBr + [CH2]C(F)(F)F | 82.3 |
| C-C | [CH2]C(=O)CBr + F[C](F)F | 91.1 |
| C-F | O=C(CBr)C[C](F)F + fluorine atom, [F] | 126.3 |
| C-H | O=C([CH]Br)CC(F)(F)F + hydrogen atom, [H] | 91.1 |
| C-H | O=C([CH]C(F)(F)F)CBr + hydrogen atom, [H] | 99.1 |

CSCNCc1ccccc1:

| bond | radicals formed | enthalpy of homolysis (kcal/mol) |
| --- | --- | --- |
| C-S | methyl radical, [CH3] + [S]CNCc1ccccc1 | 72.4 |
| C-S | C[S] + [CH2]NCc1ccccc1 | 66.6 |
| C-N | [CH2]SC + [NH]Cc1ccccc1 | 76.7 |
| C-N | CSC[NH] + benzyl radical, [CH2]c1ccccc1 | 70.8 |
| C-C | [CH2]NCSC + phenyl radical, [c]1ccccc1 | 95.5 |
| C-H | [CH2]SCNCc1ccccc1 + hydrogen atom, [H] | 92.3 |
| C-H | CS[CH]NCc1ccccc1 + hydrogen atom, [H] | 89.3 |
| N-H | CSC[N]Cc1ccccc1 + hydrogen atom, [H] | 95.5 |
| C-H | CSCN[CH]c1ccccc1 + hydrogen atom, [H] | 80.3 |
| C-H | CSCNCc1[c]cccc1 + hydrogen atom, [H] | 112.2 |
| C-H | CSCNCc1c[c]ccc1 + hydrogen atom, [H] | 112.4 |
| C-H | CSCNCc1cc[c]cc1 + hydrogen atom, [H] | 112.8 |

O=C(NC1CCCCO1)c1cccc2ccccc12:

| bond | radicals formed | enthalpy of homolysis (kcal/mol) |
| --- | --- | --- |
| C-N | O=[C]c1cccc2ccccc12 + [NH]C1CCCCO1 | 93.9 |
| C-N | [NH]C(=O)c1cccc2ccccc12 + [CH]1CCCCO1 | 95.6 |
| C-C | O=[C]NC1CCCCO1 + [c]1cccc2ccccc12 | 100.0 |
| N-H | O=C([N]C1CCCCO1)c1cccc2ccccc12 + hydrogen atom, [H] | 107.3 |
| C-H | O=C(N[C]1CCCCO1)c1cccc2ccccc12 + hydrogen atom, [H] | 93.1 |
| C-H | O=C(NC1[CH]CCCO1)c1cccc2ccccc12 + hydrogen atom, [H] | 100.9 |
| C-H | O=C(NC1C[CH]CCO1)c1cccc2ccccc12 + hydrogen atom, [H] | 99.1 |
| C-H | O=C(NC1CC[CH]CO1)c1cccc2ccccc12 + hydrogen atom, [H] | 100.4 |
| C-H | O=C(NC1CCC[CH]O1)c1cccc2ccccc12 + hydrogen atom, [H] | 96.7 |
| C-H | O=C(NC1CCCCO1)c1[c]ccc2ccccc12 + hydrogen atom, [H] | 111.9 |
| C-H | O=C(NC1CCCCO1)c1c[c]cc2ccccc12 + hydrogen atom, [H] | 112.9 |
| C-H | O=C(NC1CCCCO1)c1cc[c]c2ccccc12 + hydrogen atom, [H] | 113.1 |
| C-H | O=C(NC1CCCCO1)c1cccc2[c]cccc12 + hydrogen atom, [H] | 113.0 |
| C-H | O=C(NC1CCCCO1)c1cccc2c[c]ccc12 + hydrogen atom, [H] | 112.8 |
| C-H | O=C(NC1CCCCO1)c1cccc2cc[c]cc12 + hydrogen atom, [H] | 112.7 |
| C-H | O=C(NC1CCCCO1)c1cccc2ccc[c]c12 + hydrogen atom, [H] | 111.1 |

NCNC(=O)c1cccc(C(=O)O)c1:

| bond | radicals formed | enthalpy of homolysis (kcal/mol) |
| --- | --- | --- |
| C-N | amino radical, [NH2] + [CH2]NC(=O)c1cccc(C(=O)O)c1 | 82.6 |
| C-N | [CH2]N + [NH]C(=O)c1cccc(C(=O)O)c1 | 91.7 |
| C-N | [NH]CN + O=[C]c1cccc(C(=O)O)c1 | 97.5 |
| C-C | NCN[C]=O + O=C(O)c1c[c]ccc1 | 101.6 |
| C-C | NCNC(=O)c1c[c]ccc1 + O=[C]O | 107.1 |
| C-O | NCNC(=O)c1cccc([C]=O)c1 + hydroxyl radical, [OH] | 110.0 |
| N-H | [NH]CNC(=O)c1cccc(C(=O)O)c1 + hydrogen atom, [H] | 102.0 |
| C-H | N[CH]NC(=O)c1cccc(C(=O)O)c1 + hydrogen atom, [H] | 93.3 |
| N-H | NC[N]C(=O)c1cccc(C(=O)O)c1 + hydrogen atom, [H] | 107.2 |
| C-H | NCNC(=O)c1[c]ccc(C(=O)O)c1 + hydrogen atom, [H] | 113.1 |
| C-H | NCNC(=O)c1c[c]cc(C(=O)O)c1 + hydrogen atom, [H] | 113.2 |
| C-H | NCNC(=O)c1cc[c]c(C(=O)O)c1 + hydrogen atom, [H] | 114.1 |
| O-H | NCNC(=O)c1cccc(C([O])=O)c1 + hydrogen atom, [H] | 110.0 |
| C-H | NCNC(=O)c1[c]c(C(=O)O)ccc1 + hydrogen atom, [H] | 112.0 |

CC(=O)OC(=O)C=CC(O)C#N:

| bond | radicals formed | enthalpy of homolysis (kcal/mol) |
| --- | --- | --- |
| C-C | methyl radical, [CH3] + N#CC(O)C=CC(=O)O[C]=O | 91.3 |
| C-O | acetyl radical, C[C]=O + N#CC(O)C=CC([O])=O | 90.4 |
| C-O | CC([O])=O + N#CC(O)C=C[C]=O | 89.2 |
| C-C | CC(=O)O[C]=O + [CH]=CC(O)C#N | 100.6 |
| C-C | [CH]=CC(=O)OC(C)=O + N#C[CH]O | 88.0 |
| C-O | CC(=O)OC(=O)C=C[CH]C#N + hydroxyl radical, [OH] | 70.5 |
| C-C | CC(=O)OC(=O)C=C[CH]O + [C]#N | 92.0 |
| C-H | [CH2]C(=O)OC(=O)C=CC(O)C#N + hydrogen atom, [H] | 97.7 |
| C-H | CC(=O)OC(=O)[C]=CC(O)C#N + hydrogen atom, [H] | 111.7 |
| C-H | CC(=O)OC(=O)C=[C]C(O)C#N + hydrogen atom, [H] | 110.1 |
| C-H | CC(=O)OC(=O)C=C[C](O)C#N + hydrogen atom, [H] | 67.1 |
| O-H | CC(=O)OC(=O)C=CC([O])C#N + hydrogen atom, [H] | 109.0 |

CC(=O)N1CCN(C=O)CC1:

| bond | radicals formed | enthalpy of homolysis (kcal/mol) |
| --- | --- | --- |
| C-C | methyl radical, [CH3] + O=[C]N1CCN(C=O)CC1 | 86.6 |
| C-N | acetyl radical, C[C]=O + O=CN1CC[N]CC1 | 91.0 |
| C-N | CC(=O)N1CC[N]CC1 + formyl radical, [CH]=O | 94.2 |
| C-H | [CH2]C(=O)N1CCN(C=O)CC1 + hydrogen atom, [H] | 99.2 |
| C-H | CC(=O)N1[CH]CN(C=O)CC1 + hydrogen atom, [H] | 93.7 |
| C-H | CC(=O)N1C[CH]N(C=O)CC1 + hydrogen atom, [H] | 94.5 |
| C-H | CC(=O)N1CCN([C]=O)CC1 + hydrogen atom, [H] | 94.6 |

C=NCSC:

| bond | radicals formed | enthalpy of homolysis (kcal/mol) |
| --- | --- | --- |
| C-N | C=[N] + [CH2]SC | 65.4 |
| C-S | [CH2]N=C + C[S] | 60.5 |
| C-S | C=NC[S] + methyl radical, [CH3] | 74.5 |
| C-H | [CH]=NCSC + hydrogen atom, [H] | 97.7 |
| C-H | C=N[CH]SC + hydrogen atom, [H] | 79.7 |
| C-H | [CH2]SCN=C + hydrogen atom, [H] | 94.7 |